## Interaction energies of N[C@@H]1CCN=N1 and CNC(C)=O, N···H (calculated, isolated molecules, molecules kept rigid in the shapes that they have in contact, zero with the same shapes far apart, from a machine-learned potential, ±0.4 kJ/mol)

distance (Å): interaction energy (kJ/mol)
1.69: -14.0
1.89: -26.3
2.09: -29.0
2.29: -27.5
2.49: -24.4
2.79: -19.3
3.09: -15.0
3.59: -9.8
4.09: -6.6
5.09: -3.4
6.09: -2.0
8.09: -0.9